**Calculated electron affinities of radicals (gas phase, 298.15 K, ±2 kJ/mol)**

radical,anion,electron affinity (kJ/mol)
[C]#CC(CCC#N)=NO,[C-]#CC(CCC#N)=NO,377
C#CC(C[CH]C#N)=NO,C#CC(C[CH-]C#N)=NO,167
C#CC(CCC#N)=N[O],C#CC(CCC#N)=N[O-],246
O=C(Br)[CH]Cl,O=C(Br)[CH-]Cl,283
C=CN1CC[C](C#N)C1,C=CN1CC[C-](C#N)C1,148